**Vibrations of C#Cc1cccc(/C=C/CC)c1, C12H12 (calculated, gas phase, harmonic)**

Harmonic vibrations (cm^-1): 22, 72, 97, 100, 140, 165, 233, 270, 328, 344, 362, 444, 469, 482, 539, 604, 618, 626, 659, 700, 737, 786, 803, 851, 912, 923, 928, 952, 989, 996, 1014, 1048, 1097, 1109, 1155, 1172, 1187, 1255, 1281, 1300, 1322, 1342, 1347, 1376, 1414, 1462, 1490, 1506, 1512, 1516, 1621, 1647, 1708, 2165, 3028, 3038, 3075, 3114, 3121, 3135, 3142, 3176, 3196, 3200, 3212, 3463
Zero-point energy: 520.9 kJ/mol
Entropy at 298.15 K (vibrations below 60 cm^-1 counted as 60): 449.3 J/(mol K)
Rotational constants (GHz): 1.620, 0.457, 0.364